Computed enthalpies of isomers (gas phase, 298.15 K):

**C7H14S (±0.8 kJ/mol)**

isomer	relative enthalpy (kJ/mol)
CC[C@@H]1CC[C@H](S)C1	0
CC[C@@H]1CC[C@@H](S)C1	0

**C15H26N2O4 (±1.3 kJ/mol)**

isomer	relative enthalpy (kJ/mol)
C=C(CCO)[C@@H]1OCC[C@@H]1NC(=O)[C@H]1CC[C@@H](O)CN1C	0
C=C(CCO)[C@@H]1OCC[C@@H]1NC(=O)[C@H]1CC[C@H](O)CN1C	12
C=C(CCO)[C@@H]1OCC[C@@H]1NC(=O)[C@@H]1CC[C@H](O)CN1C	22
C=C(CCO)[C@@H]1OCC[C@H]1NC(=O)[C@@H]1CC[C@@H](O)CN1C	29

**C5H13BNO2P (±0.8 kJ/mol)**

isomer	relative enthalpy (kJ/mol)
C/N=C(\CP(C)C)B(O)O	0
C/N=C(/CP(C)C)B(O)O	11

**C10H14O2 (±2 kJ/mol)**

isomer	relative enthalpy (kJ/mol)
Cc1ccc([C@@H](O)[C@@H](C)O)cc1	0
CC(=O)/C=C(\CC(C)=O)C1CC1	135